## Enthalpies of isomers, calculated (gas phase, 298.15 K)

### C14H25NO3SSi (±0.013 eV)

isomer: enthalpy above the lowest of these (eV)
C[Si](C)(C)[C@]1(/C=N\[C@H]2CCCCS2)CC[C@@H](C(=O)O)O1: 0.346
C[Si](C)(C)[C@]1(/C=N/[C@@H]2CCCCS2)CC[C@@H](C(=O)O)O1: 0.106
C[Si](C)(C)[C@]1(/C=N/[C@H]2CCCCS2)CC[C@H](C(=O)O)O1: 0.068
C[Si](C)(C)[C@]1(/C=N/[C@H]2CCCCS2)CC[C@@H](C(=O)O)O1: 0.000

### C9H17NO (±0.009 eV)

CC(=O)C[C@H]1CC[C@@H](CN)C1: 0.013
CC(=O)C[C@H]1CC[C@H](CN)C1: 0.000

### C14H17N (±0.011 eV)

C=C(C)[C@H]1C=CCC[C@H]1c1ccncc1: 0.048
C=C(C)[C@H]1C=CCC[C@@H]1c1ccncc1: 0.000

### C14H19N3O (±0.012 eV)

CC(=O)c1cccc(/N=C\[C@H]2CCCNCN2)c1: 0.176
CC(=O)c1cccc(/N=C/[C@H]2CCCNCN2)c1: 0.000

### C9H14N2O2 (±0.02 eV)

C=CON[C@H]1[C@@H](O)CCC[C@@H]1C#N: 2.755
CC(=O)Nc1nc(C(C)(C)C)co1: 0.000

### C14H16O3 (±0.03 eV)

C=C[C@H](OC/C=C\Oc1ccccc1)[C@@H]1CO1: 3.427
C#CCC(=O)O[C@H](C)Cc1ccc(OC)cc1: 1.900
COc1ccc([C@H]2C[C@H]2/C=C/CC(=O)O)cc1: 1.269
CC(=O)C/C(O)=C/C(=O)CCc1ccccc1: 0.000

### C4H9BO2S (±0.008 eV)

C[S@](=O)CB[C@H]1CO1: 0.026
C[S@](=O)CB[C@@H]1CO1: 0.000

### C8H9NO3 (±0.01 eV)

C#CC/C(O)=C\C(=O)CC(N)=O: 0.347
C#CC/C(O)=C/C(=O)CC(N)=O: 0.000